Geometry, computed (isolated molecules, Å, at the energy minimum):

19
C7H7BO4
C -1.21 1.79 -1.17
H -1.47 2.62 -1.82
C -0.49 -0.33 0.48
C -0.23 -1.46 1.41
O 2.66 0.46 -1.59
H 2.21 -1.43 0.89
H -3.17 1.61 -0.32
H 0.82 1.73 -1.84
O -1.35 -2.00 1.92
C 0.09 1.29 -1.18
H -1.06 -2.70 2.52
O 2.75 -1.03 0.20
O 0.85 -1.91 1.74
C -1.80 0.17 0.48
H 3.58 0.18 -1.63
H -2.54 -0.28 1.13
C -2.16 1.23 -0.34
B 2.03 -0.17 -0.55
C 0.50 0.23 -0.36
SMILES: O=C(O)c1ccccc1B(O)O

23
C5H13N3O2
C 0.33 -0.59 0.91
H -0.37 0.00 2.70
H -1.30 2.49 -2.00
O 1.61 -0.15 1.30
O 1.41 -2.73 0.81
N -0.71 -0.06 1.75
H -0.88 -0.77 -0.85
C -1.07 1.42 -1.91
C 0.93 2.01 -0.76
H 0.65 3.06 -0.85
H 1.51 1.87 0.15
H -0.93 0.87 1.42
H -0.88 -3.71 1.27
C 0.36 -2.13 0.98
H 2.20 -0.91 1.16
C 0.01 -0.21 -0.55
N -0.28 1.20 -0.71
H 1.56 1.74 -1.62
H -0.55 1.11 -2.82
N -0.84 -2.71 1.18
H 0.85 -0.54 -1.18
H -2.01 0.88 -1.84
H -1.60 -2.13 1.48
SMILES: CN(C)C[C@](N)(O)C(N)=O

27
C11H13F3
H 2.18 -1.42 -1.63
C -0.17 0.36 0.04
H 0.21 1.22 -0.51
H 1.83 0.26 -2.02
H -1.05 1.96 2.88
C -0.35 1.85 2.05
C 0.09 -1.03 -2.06
C 1.03 2.05 2.62
H -0.56 0.93 -2.73
H -0.12 -2.07 -2.33
H -1.51 -2.66 2.02
F 1.98 2.01 1.68
C 1.58 -0.77 -2.27
F 1.34 1.12 3.53
H -0.52 2.67 1.35
H -0.50 -0.29 -4.01
C -0.78 -1.95 0.13
C -0.30 -0.87 -0.60
H -1.27 -0.46 3.13
F 1.13 3.24 3.23
C -0.52 0.52 1.38
C -0.75 -0.12 -2.96
H -1.81 -0.31 -2.82
H -0.89 -2.92 -0.36
H 1.86 -0.94 -3.30
C -1.13 -1.81 1.47
C -1.00 -0.58 2.09
SMILES: CC(C)c1cccc(CC(F)(F)F)c1

48
C18H24F3NO2
C 1.18 1.34 1.76
C -5.41 -1.16 2.55
H 2.40 0.68 -2.36
H -5.27 0.90 0.88
H 1.84 1.74 2.54
H 5.11 0.02 -1.18
C 3.45 1.55 0.61
H 3.62 2.69 -1.20
F -4.96 -0.06 3.16
C -3.11 -1.49 -0.17
C -0.19 -1.49 -1.32
C -3.95 0.99 -0.80
H 0.88 -0.33 3.16
H 0.44 0.51 -1.75
C -4.07 -0.89 0.61
H -4.27 1.99 -1.08
C 1.65 -0.16 -0.10
C 0.73 -0.09 2.11
H -0.34 -0.22 1.91
C 3.16 -0.01 -1.99
C 4.19 1.91 -0.68
H 3.36 -0.73 -2.78
H 3.53 2.40 1.29
F -6.57 -0.86 1.99
C 4.42 0.74 -1.63
H 0.33 2.02 1.69
H -1.80 -2.39 -2.43
H 1.56 2.01 -0.28
C -4.52 0.38 0.31
F -5.62 -2.08 3.47
H -0.34 -2.14 -0.46
H -2.76 -2.49 0.07
H 4.89 1.11 -2.55
H 2.56 -1.10 1.57
N -3.01 0.44 -1.58
H 3.93 0.71 1.10
O -4.52 -1.66 1.67
O 2.67 -0.76 -0.89
C -2.60 -0.79 -1.26
H -1.38 -0.77 -2.98
C 0.32 -0.13 -0.87
H 0.57 -1.98 -1.95
C 1.55 -0.98 1.18
H -0.43 0.36 -0.25
H 5.15 2.35 -0.42
C -1.50 -1.39 -2.10
H 1.14 -1.97 1.03
C 1.95 1.27 0.42
SMILES: FC(F)(F)Oc1ccnc(CCC[C@]23CCC[C@H]2CCCCO3)c1

29
C11H17N
H 3.00 -0.24 1.71
H -0.03 -0.84 -3.38
H -1.76 -1.19 -3.56
C 0.14 3.61 2.26
H -2.27 -2.47 -0.08
H -0.91 1.77 1.86
C -2.30 -1.80 -0.94
C -0.09 2.36 1.44
H 3.07 -2.45 0.64
H -0.71 0.57 -0.28
H -2.59 -0.81 -0.59
C 2.24 -1.79 0.44
C -0.99 -0.85 -2.86
N 1.14 1.59 1.37
C 1.23 -2.19 -0.43
H -0.78 4.21 2.31
H 1.68 1.63 2.22
C 2.20 -0.55 1.04
H -0.38 2.64 0.42
C 0.12 -0.09 -0.07
H 0.92 4.22 1.82
H 0.43 3.36 3.28
H 1.27 -3.17 -0.90
C 0.16 -1.34 -0.69
H -0.70 -2.77 -1.98
H -3.07 -2.15 -1.63
H -1.23 0.17 -2.58
C 1.14 0.32 0.79
C -0.94 -1.76 -1.64
SMILES: CCNc1cccc(C(C)C)c1